**Computed enthalpies of isomers (gas phase, 298.15 K, ±0.8 kJ/mol)**

C6H11NO2S

isomer: ΔH relative to the lowest isomer listed (kJ/mol)
CS(=O)(=O)[C@@H]1[C@H]2CCN[C@H]21: 0
CS(=O)(=O)[C@@H]1[C@@H]2CCN[C@@H]21: 21

C13H14O3

O=C(O)[C@@H]1C[C@H](c2ccccc2)CCC1=O: 0
O=C(O)[C@@H]1C[C@@H](c2ccccc2)CCC1=O: 3

C5H12N2OS

CN(C)/C=N/C[S@@](C)=O: 0
CN(C)/C=N\C[S@@](C)=O: 35

C8H17NO

C/N=C(/CCO)CC(C)C: 0
C/N=C(\CCO)CC(C)C: 17